**Reaction thermochemistry (computed, gas phase, 298.15 K, ±3 kJ/mol)**

reaction	type	heat of reaction (kJ/mol)
CS(=O)C1C2CCCC21 + hydrogen, [H][H] -> methylsulfinylcyclohexane, CS(=O)C1CCCCC1	opening of the three-membered ring with hydrogen	-157
CS(=O)C1C2CCCC21 + chlorine, ClCl -> CS(=O)C1C2CCC(Cl)C21 + hydrogen chloride, Cl	chlorination of a saturated carbon	-133
CS(=O)C1C2CCCC21 + chlorine, ClCl -> O=S(CCl)C1C2CCCC21 + hydrogen chloride, Cl	chlorination of a saturated carbon	-107
CS(=O)C1C2CCCC21 + hydrogen, [H][H] -> CS(=O)CC1CCCC1	opening of the three-membered ring with hydrogen	-133